Reaction enthalpies from bond strengths (calculated, gas phase, 298.15 K, bond dissociation enthalpies in kJ/mol, machine-learned potential, ±1.9 kJ/mol):

CB(C)COC(C)=O + C -> CCOC(C)=O + CBC: ΔH 48 kJ/mol
  broken: C-B in CB(C)COC(C)=O 421, C-H in C 438
  formed: C-C in CCOC(C)=O 377, B-H in CBC 434

N#CCC(N)CS + [H][H] -> N + N#CCCCS: ΔH -65 kJ/mol
  broken: N-C in N#CCC(N)CS 365, H-H in [H][H] 435
  formed: N-H in N 449, C-H in N#CCCCS 416